**Deprotonation enthalpies of CS(=O)c1cccc2ccccc12 (computed, gas phase, 298.15 K, machine-learned potential, ±0.6 kcal/mol)**

ion formed: atom | deprotonation enthalpy (kcal/mol)
- [CH2-]S(=O)c1cccc2ccccc12: C | 369.5